**Calculated electron affinities of radicals (isolated molecules, 298.15 K, ±2 kJ/mol)**

{"radical": "COC1(F)CC[N]CC1", "anion": "COC1(F)CC[N-]CC1", "electron_affinity_kj_per_mol": 100}
{"radical": "COC1([NH])CCC(OC(F)(F)F)CC1", "anion": "COC1([NH-])CCC(OC(F)(F)F)CC1", "electron_affinity_kj_per_mol": 173}
{"radical": "COC1(NC(=O)c2cccs2)C(C)CC1([NH])SC", "anion": "COC1(NC(=O)c2cccs2)C(C)CC1([NH-])SC", "electron_affinity_kj_per_mol": 220}
{"radical": "COC1([N]C(C)=O)CC1", "anion": "COC1([N-]C(C)=O)CC1", "electron_affinity_kj_per_mol": 258}
{"radical": "[CH2]C(=O)NC1(OC)CC1", "anion": "[CH2-]C(=O)NC1(OC)CC1", "electron_affinity_kj_per_mol": 169}
{"radical": "COC1([N]Cc2ccccc2Cl)NCCC1CCO", "anion": "COC1([N-]Cc2ccccc2Cl)NCCC1CCO", "electron_affinity_kj_per_mol": 209}
{"radical": "COC1(NCc2ccccc2Cl)[N]CCC1CCO", "anion": "COC1(NCc2ccccc2Cl)[N-]CCC1CCO", "electron_affinity_kj_per_mol": 200}
{"radical": "COC1(NCc2ccccc2Cl)NCCC1CC[O]", "anion": "COC1(NCc2ccccc2Cl)NCCC1CC[O-]", "electron_affinity_kj_per_mol": 227}
{"radical": "COC1([N]O)CC(SC)CCN1", "anion": "COC1([N-]O)CC(SC)CCN1", "electron_affinity_kj_per_mol": 117}
{"radical": "COC1(N[O])CC(SC)CCN1", "anion": "COC1(N[O-])CC(SC)CCN1", "electron_affinity_kj_per_mol": 95}
{"radical": "COC1(NO)CC(SC)CC[N]1", "anion": "COC1(NO)CC(SC)CC[N-]1", "electron_affinity_kj_per_mol": 194}
{"radical": "COC1([N]O)Nc2cnnnc2N1", "anion": "COC1([N-]O)Nc2cnnnc2N1", "electron_affinity_kj_per_mol": 192}
{"radical": "COC1(NO)[N]c2cnnnc2N1", "anion": "COC1(NO)[N-]c2cnnnc2N1", "electron_affinity_kj_per_mol": 302}
{"radical": "COC1(NO)[N]c2nnncc2N1", "anion": "COC1(NO)[N-]c2nnncc2N1", "electron_affinity_kj_per_mol": 315}
{"radical": "COC1([O])CCOC1[N+](=O)[O-]", "anion": "COC1([O-])CCOC1[N+](=O)[O-]", "electron_affinity_kj_per_mol": 321}
{"radical": "COC1([O])CNC(B(O)O)NC1", "anion": "COC1([O-])CNC(B(O)O)NC1", "electron_affinity_kj_per_mol": 243}
{"radical": "COC1(O)C[N]C(B(O)O)NC1", "anion": "COC1(O)C[N-]C(B(O)O)NC1", "electron_affinity_kj_per_mol": 145}